**Calculated bonds broken and formed (gas phase, 298.15 K, bond dissociation enthalpies in kJ/mol, from a machine-learned potential, ±2 kJ/mol)**

N#CCC(N)(C#N)C1CC1 + hydrogen peroxide (OO) → N#CCC(N)(O)C#N + hydroxycyclopropane (OC1CC1)
Broken: C-C in N#CCC(N)(C#N)C1CC1 354.5, O-O in hydrogen peroxide (OO) 209.5
Formed: C-O in N#CCC(N)(O)C#N 342.3, C-O in hydroxycyclopropane (OC1CC1) 429.6
ΔH = 564.0 - 771.9 = -207.9 kJ/mol

C=CC=CC(=O)CCl + hydrogen sulfide (S) → C=CC=CS + O=CCCl
Broken: C-C in C=CC=CC(=O)CCl 408.1, S-H in hydrogen sulfide (S) 380.5
Formed: C-S in C=CC=CS 366.6, C-H in O=CCCl 373.4
ΔH = 788.6 - 740.0 = 48.6 kJ/mol